## Proton affinities, computed (isolated molecules, 298.15 K, ±0.7 kcal/mol)

### COC1Cc2c(cccc2S(C)(=O)=O)N1

ion formed,atom,proton affinity (kcal/mol)
COC1Cc2c(cccc2S(C)(=O)=O)[NH2+]1,N,212.0
COC1Cc2c(cccc2S(C)(=O)=[OH+])N1,O,202.9

### COC1Cc2nnncc2N(B(O)O)C(C)(Sc2nnsn2)C1Br

ion formed,atom,proton affinity (kcal/mol)
COC1Cc2n[nH+]ncc2N(B(O)O)C(C)(Sc2nnsn2)C1Br,N,227.5
COC1Cc2nn[nH+]cc2N(B(O)O)C(C)(Sc2nnsn2)C1Br,N,223.6
COC1Cc2[nH+]nncc2N(B(O)O)C(C)(Sc2nnsn2)C1Br,N,222.6
COC1Cc2nnncc2N(B(O)O)C(C)(Sc2nsn[nH+]2)C1Br,N,203.4
COC1Cc2nnncc2[NH+](B(O)O)C(C)(Sc2nnsn2)C1Br,N,197.7
COC1Cc2nnncc2N(B(O)O)C(C)(Sc2nns[nH+]2)C1Br,N,196.5
C[OH+]C1Cc2nnncc2N(B(O)O)C(C)(Sc2nnsn2)C1Br,O,192.9
COC1Cc2nnncc2N(B(O)O)C(C)(Sc2n[nH+]sn2)C1Br,N,191.6
COC1Cc2nnncc2N(B(O)[OH2+])C(C)(Sc2nnsn2)C1Br,O,177.5